**Conformers (computed, gas phase, atoms numbered as in the SMILES, hydrogens last, from a machine-learned potential, ±0.4 kJ/mol)**

**CC(=O)N[C@H]1CC[C@H](c2ccc(N)cc2)C1=O**

| conformer | shape | relative energy (kJ/mol) |
| --- | --- | --- |
| 1 | C1-C2-N4-C5 175°; C2-N4-C5-C6 76°; C7-C8-C9-C10 120°; C11-C12-N13-H30 27° | 0.0 |
| 2 | C1-C2-N4-C5 170°; C2-N4-C5-C6 79°; C7-C8-C9-C10 -53°; C11-C12-N13-H30 157° | 0.9 |
| 3 | C1-C2-N4-C5 170°; C2-N4-C5-C6 79°; C7-C8-C9-C10 -174°; C11-C12-N13-H30 156° | 1.0 |
| 4 | C1-C2-N4-C5 173°; C2-N4-C5-C6 76°; C7-C8-C9-C10 159°; C11-C12-N13-H30 -156° | 2.1 |
| 5 | C1-C2-N4-C5 -172°; C2-N4-C5-C6 -72°; C7-C8-C9-C10 178°; C11-C12-N13-H30 -156° | 5.1 |

**CC(=O)N[C@H]1CC[C@@H](c2ccc(N)cc2)C1=O**

| conformer | shape | relative energy (kJ/mol) |
| --- | --- | --- |
| 1 | C1-C2-N4-C5 175°; C2-N4-C5-C6 75°; C7-C8-C9-C10 14°; C11-C12-N13-H30 -156° | 0.0 |
| 2 | C1-C2-N4-C5 171°; C2-N4-C5-C6 78°; C7-C8-C9-C10 20°; C11-C12-N13-H30 27° | 0.4 |
| 3 | C1-C2-N4-C5 172°; C2-N4-C5-C6 77°; C7-C8-C9-C10 -103°; C11-C12-N13-H30 -156° | 1.7 |
| 4 | C1-C2-N4-C5 174°; C2-N4-C5-C6 74°; C7-C8-C9-C10 -177°; C11-C12-N13-H30 -156° | 8.3 |

**C=CCc1ncccc1C(=O)OC**

| conformer | shape | relative energy (kJ/mol) |
| --- | --- | --- |
| 1 | C1-C2-C3-C4 -119°; C2-C3-C4-N5 -102°; C8-C9-C10-O11 -150°; C9-C10-O12-C13 -179° | 0.0 |
| 2 | C1-C2-C3-C4 -110°; C2-C3-C4-N5 94°; C8-C9-C10-O11 -164°; C9-C10-O12-C13 -179° | 0.6 |
| 3 | C1-C2-C3-C4 7°; C2-C3-C4-N5 -107°; C8-C9-C10-O11 -148°; C9-C10-O12-C13 -178° | 2.1 |
| 4 | C1-C2-C3-C4 -126°; C2-C3-C4-N5 -110°; C8-C9-C10-O11 32°; C9-C10-O12-C13 -179° | 2.7 |

**C=C/C=C/C=C/CC(C)=O**

| conformer | shape | relative energy (kJ/mol) |
| --- | --- | --- |
| 1 | C1-C2-C3-C4 179°; C3-C4-C5-C6 179°; C5-C6-C7-C8 -115°; C6-C7-C8-C9 83° | 0.0 |
| 2 | C1-C2-C3-C4 180°; C3-C4-C5-C6 -180°; C5-C6-C7-C8 -128°; C6-C7-C8-C9 166° | 0.7 |
| 3 | C1-C2-C3-C4 180°; C3-C4-C5-C6 179°; C5-C6-C7-C8 -107°; C6-C7-C8-C9 -68° | 2.9 |
| 4 | C1-C2-C3-C4 180°; C3-C4-C5-C6 180°; C5-C6-C7-C8 -20°; C6-C7-C8-C9 -79° | 4.3 |
| 5 | C1-C2-C3-C4 180°; C3-C4-C5-C6 -30°; C5-C6-C7-C8 -127°; C6-C7-C8-C9 167° | 13.2 |

**C=C/C=C/C=C\CC(C)=O**

| conformer | shape | relative energy (kJ/mol) |
| --- | --- | --- |
| 1 | C1-C2-C3-C4 180°; C3-C4-C5-C6 -179°; C5-C6-C7-C8 106°; C6-C7-C8-C9 -81° | 0.0 |
| 2 | C1-C2-C3-C4 180°; C3-C4-C5-C6 179°; C5-C6-C7-C8 76°; C6-C7-C8-C9 72° | 0.7 |
| 3 | C1-C2-C3-C4 180°; C3-C4-C5-C6 -180°; C5-C6-C7-C8 -75°; C6-C7-C8-C9 -65° | 0.7 |
| 4 | C1-C2-C3-C4 180°; C3-C4-C5-C6 -180°; C5-C6-C7-C8 -144°; C6-C7-C8-C9 169° | 2.1 |

**C=C/C=C\C=C\CC(C)=O**

| conformer | shape | relative energy (kJ/mol) |
| --- | --- | --- |
| 1 | C1-C2-C3-C4 -180°; C3-C4-C5-C6 179°; C5-C6-C7-C8 -114°; C6-C7-C8-C9 84° | 0.0 |
| 2 | C1-C2-C3-C4 -179°; C3-C4-C5-C6 180°; C5-C6-C7-C8 128°; C6-C7-C8-C9 -165° | 0.7 |
| 3 | C1-C2-C3-C4 180°; C3-C4-C5-C6 180°; C5-C6-C7-C8 -21°; C6-C7-C8-C9 -80° | 3.7 |
| 4 | C1-C2-C3-C4 175°; C3-C4-C5-C6 -42°; C5-C6-C7-C8 -120°; C6-C7-C8-C9 174° | 10.9 |
| 5 | C1-C2-C3-C4 -43°; C3-C4-C5-C6 176°; C5-C6-C7-C8 -113°; C6-C7-C8-C9 83° | 12.7 |